**Calculated conformers (isolated molecules, atoms numbered as in the SMILES, hydrogens last, ±0.4 kJ/mol)**

FC(F)[C@@H]1C=CCC[C@@H]1C(F)(F)F:

conformer: shape | energy above the lowest (kJ/mol)
1: F1-C2-C4-C5 -57°; C8-C9-C10-F11 -54° | 0.0
2: F1-C2-C4-C5 -57°; C8-C9-C10-F11 164° | 5.4
3: F1-C2-C4-C5 75°; C8-C9-C10-F11 64° | 10.7
4: F1-C2-C4-C5 60°; C8-C9-C10-F11 163° | 18.0

FC(F)[C@@H]1C=CCC[C@@H]1F:

conformer: shape; energy above the lowest (kJ/mol)
1: F1-C2-C4-C5 -176°; 0.0
2: F1-C2-C4-C5 57°; 5.7
3: F1-C2-C4-C5 -71°; 11.6
4: F1-C2-C4-C5 58°; 14.7

FC(F)[C@@H]1C=CCC[C@H]1F:

1: F1-C2-C4-C5 58°; 0.0
2: F1-C2-C4-C5 -177°; 4.9
3: F1-C2-C4-C5 -175°; 7.8

FC(F)[C@@H]1CCC=C[C@H]1Br:

1: F1-C2-C4-C5 58°; 0.0
2: F1-C2-C4-C5 -175°; 2.2
3: F1-C2-C4-C5 69°; 8.5
4: F1-C2-C4-C5 64°; 12.6

FC(F)[C@@H]1CCC=C[C@H]1C1CC1:

conformer: shape | energy above the lowest (kJ/mol)
1: F1-C2-C4-C5 -58°; C8-C9-C10-C11 -147° | 0.0
2: F1-C2-C4-C5 -172°; C8-C9-C10-C11 -36° | 6.1
3: F1-C2-C4-C5 -166°; C8-C9-C10-C11 -75° | 7.6
4: F1-C2-C4-C5 59°; C8-C9-C10-C11 44° | 9.1
5: F1-C2-C4-C5 74°; C8-C9-C10-C11 -153° | 9.1

FC(F)[C@@H]1CCC=C[C@@H]1[C@@H]1CO1:

1: F1-C2-C4-C5 178°; C8-C9-C10-C11 6° | 0.0
2: F1-C2-C4-C5 176°; C8-C9-C10-C11 137° | 2.3
3: F1-C2-C4-C5 -165°; C8-C9-C10-C11 146° | 4.7
4: F1-C2-C4-C5 55°; C8-C9-C10-C11 17° | 6.1
5: F1-C2-C4-C5 50°; C8-C9-C10-C11 18° | 8.8